**Calculated bonds broken and formed (gas phase, 298.15 K, bond dissociation enthalpies in kJ/mol, ±2 kJ/mol)**

O=Cc1ccc2cccc(C(F)(F)F)c2c1 + hydrogen ([H][H]) → 1-trifluoromethylnaphthalene (FC(F)(F)c1cccc2ccccc12) + formaldehyde (C=O); broken C-C in O=Cc1ccc2cccc(C(F)(F)F)c2c1 416.1, H-H in hydrogen ([H][H]) 435.4; formed C-H in 1-trifluoromethylnaphthalene (FC(F)(F)c1cccc2ccccc12) 472.6, C-H in formaldehyde (C=O) 368.5; ΔH 851.5 - 841.1 = 10.4 kJ/mol

CC(C)CCC(C)F + hydrogen fluoride (F) → CC(F)CCF + propane (CCC); broken C-C in CC(C)CCC(C)F 365.1, F-H in hydrogen fluoride (F) 570.3; formed C-F in CC(F)CCF 474.2, C-H in propane (CCC) 411.8; ΔH 935.4 - 886.0 = 49.4 kJ/mol

O=Cc1cccc(CCCO)c1 + methane (C) → Cc1cccc(CCCO)c1 + formaldehyde (C=O); broken C-C in O=Cc1cccc(CCCO)c1 415.0, C-H in methane (C) 438.0; formed C-C in Cc1cccc(CCCO)c1 430.3, C-H in formaldehyde (C=O) 368.5; ΔH 853.0 - 798.8 = 54.2 kJ/mol

OCc1cocc1CO + hydrogen fluoride (F) → OCF + OCc1ccoc1; broken C-C in OCc1cocc1CO 457.9, F-H in hydrogen fluoride (F) 570.3; formed C-F in OCF 487.8, C-H in OCc1ccoc1 503.7; ΔH 1028.2 - 991.5 = 36.7 kJ/mol